**Calculated tautomers (isolated molecules, 298.15 K, machine-learned potential, ±2 kJ/mol)**

tautomer A: tautomer B; ΔH (A to B) (kJ/mol); ΔG (A to B) (kJ/mol)
- CCCN=C(O)OC=C(O)O: CCCNC(=O)OCC(=O)O; -177; -178
- CCCNC(=O)OC=C(O)O: CCCNC(=O)OCC(=O)O; -102; -103
- CCCN=C(O)OCC(=O)O: CCCNC(=O)OCC(=O)O; -83; -83
- CCCN=C(O)OCC(C)(C)C: CCCNC(=O)OCC(C)(C)C; -81; -81
- CCCNC(=O)OC=C(C)O: CCCNC(=O)OCC(C)=O; -40; -39
- CCCN=C(O)OCC(C)=O: CCCNC(=O)OCC(C)=O; -81; -82
- C=C(O)COC(O)=NCCC: CCCNC(=O)OCC(C)=O; -116; -121
- CCCN=C(O)OC=C(C)O: CCCNC(=O)OCC(C)=O; -128; -127
- CCCN=C(O)OCC(F)(F)F: CCCNC(=O)OCC(F)(F)F; -83; -82
- CCCN=C(O)OCCN: CCCNC(=O)OCCN; -81; -81
- CCCN=C(O)OCCl: CCCNC(=O)OCCl; -83; -81
- CCCN=C(O)OCF: CCCNC(=O)OCF; -89; -90
- CCCN=C(O)OCN(C)C: CCCNC(=O)OCN(C)C; -83; -83
- CCCN=C(O)OCO: CCCNC(=O)OCO; -87; -88
- C=C(O)OCOC(=O)NCCC: CCCNC(=O)OCOC(C)=O; -99; -104
- CCCN=C(O)OCOC(C)=O: CCCNC(=O)OCOC(C)=O; -85; -86
- C=C(O)OCOC(O)=NCCC: CCCNC(=O)OCOC(C)=O; -192; -195
- CCCN=C(O)OCS: CCCNC(=O)OCS; -82; -83
- CCCN=C(O)OCS(C)(=O)=O: CCCNC(=O)OCS(C)(=O)=O; -84; -84